# Enthalpies of homolysis of CC(=O)C1CCC(=O)C(Cc2ccccc2)C1 (calculated, gas phase, 298.15 K, ±0.6 kcal/mol)

bond	radicals formed	enthalpy of homolysis (kcal/mol)
C-H	CC(=O)C1CCC(=O)C(Cc2cc[c]cc2)C1 + [H]	113.0
C-H	CC(=O)C1CCC(=O)C(Cc2c[c]ccc2)C1 + [H]	112.6
C-H	CC(=O)C1CCC(=O)C(Cc2[c]cccc2)C1 + [H]	112.5
C-C	[CH2]C1CC(C(C)=O)CCC1=O + [c]1ccccc1	104.1
C-H	CC(=O)C1[CH]C(Cc2ccccc2)C(=O)CC1 + [H]	99.0
C-H	CC(=O)C1[CH]CC(=O)C(Cc2ccccc2)C1 + [H]	98.6
C-H	[CH2]C(=O)C1CCC(=O)C(Cc2ccccc2)C1 + [H]	95.9
C-H	CC(=O)C1C[CH]C(=O)C(Cc2ccccc2)C1 + [H]	90.9
C-H	CC(=O)[C]1CCC(=O)C(Cc2ccccc2)C1 + [H]	90.0
C-H	CC(=O)C1CCC(=O)C([CH]c2ccccc2)C1 + [H]	88.7
C-H	CC(=O)C1CCC(=O)[C](Cc2ccccc2)C1 + [H]	87.6
C-C	[CH3] + O=[C]C1CCC(=O)C(Cc2ccccc2)C1	84.2
C-C	C[C]=O + O=C1CC[CH]CC1Cc1ccccc1	82.1
C-C	CC(=O)C1C[CH]C(=O)CC1 + [CH2]c1ccccc1	71.1